Horse cut from silicon, H82Si72, heated, 1.5 ps at each temperature, calculated:

| temperature (K) | bonds left from before heating | pieces | outcome |
| --- | --- | --- | --- |
| 300 | 100% | 1 | holds its shape |
| 700 | 100% | 1 | holds its shape |
| 1100 | 100% | 1 | holds its shape |
| 1600 | 100% | 1 | holds its shape |
| 2200 | 100% | 1 | holds its shape |

House cut from silver chloride, Ag28Cl28, heated, 1.5 ps at each temperature:

| temperature (K) | bonds left from before heating | pieces | outcome |
| --- | --- | --- | --- |
| 300 | 96% | 1 | holds its shape |
| 700 | 89% | 1 | bends but holds |
| 1100 | 81% | 1 | rearranges |
| 1600 | 69% | 1 | loses its order |
| 2200 | 39% | 1 | loses its order |

Rocket cut from cubic boron nitride, B16H36N16, heated, 1.5 ps at each temperature:

temperature (K): 300, 700, 1100, 1600, 2200
bonds left from before heating: 100%, 100%, 89%, 89%, 89%
pieces: 1, 1, 5, 5, 5
outcome: bends but holds, holds its shape, breaks up, breaks up, breaks up

Pieces at the end of 1100 K: B5H10N5, 2 B4H8N4, BH5N2 and B2H5N

Stick-man cut from zinc oxide, Zn14O14:

Root-mean-square spreads of the atoms along three axes (Å): as cut 5.1 × 1.7 × 1.1, relaxed 6.5 × 1.6 × 1.0

Energy released: 15.4 eV, ±2%